Relaxed molecules, calculated positions (Å). Atoms in the order of the SMILES, hydrogens last

atom x y z
C1 1.630 0.228 -0.774
O2 0.405 0.429 -1.446
C3 -0.666 -0.247 -0.814
C4 -1.061 0.409 0.473
C5 -1.009 -0.162 1.668
F6 -0.592 -1.430 1.835
H7 1.883 -0.836 -0.735
H8 2.392 0.760 -1.336
H9 1.599 0.616 0.247
H10 -1.494 -0.210 -1.519
H11 -0.405 -1.295 -0.640
H12 -1.398 1.436 0.439
H13 -1.285 0.302 2.601

Bonds of each atom but hydrogen, with their lengths:
C1: O2 1.412, H7 1.094, H8 1.086, H9 1.093
O2: C1 1.412, C3 1.415
C3: O2 1.415, C4 1.498, H10 1.088, H11 1.094
C4: C3 1.498, C5 1.325, H12 1.081
C5: C4 1.325, F6 1.345, H13 1.078
F6: C5 1.345

Double bond: C4=C5

SMILES: COC/C=C\F

atom x y z
C1 0.434 1.764 -2.903
P2 -0.183 0.038 -2.919
C3 1.400 -0.881 -3.047
C4 -0.580 -0.227 -1.105
O5 -1.089 -1.539 -0.962
O6 -1.573 0.730 -0.834
C7 0.589 -0.126 -0.123
C8 0.132 -0.147 1.310
C9 -0.159 -1.352 1.954
C10 -0.606 -1.371 3.268
C11 -0.769 -0.169 3.947
Cl12 -1.321 -0.188 5.588
C13 -0.493 1.042 3.333
C14 -0.043 1.043 2.016
H15 1.255 1.915 -2.202
H16 0.784 2.016 -3.904
H17 -0.387 2.430 -2.647
H18 1.230 -1.923 -2.778
H19 2.185 -0.467 -2.415
H20 1.733 -0.850 -4.084
H21 -1.838 -1.614 -1.562
H22 -1.788 0.670 0.104
H23 1.264 -0.960 -0.312
H24 1.127 0.800 -0.319
H25 -0.041 -2.282 1.416
H26 -0.825 -2.304 3.767
H27 -0.621 1.965 3.878
H28 0.184 1.985 1.535

Bonds of each atom but hydrogen, with their lengths:
C1: P2 1.833, H15 1.090, H16 1.090, H17 1.088
P2: C1 1.833, C3 1.835, C4 1.876
C3: P2 1.835, H18 1.090, H19 1.090, H20 1.090
C4: P2 1.876, O5 1.415, O6 1.405, C7 1.530
O5: C4 1.415, H21 0.963
O6: C4 1.405, H22 0.964
C7: C4 1.530, C8 1.504, H23 1.089, H24 1.089
C8: C7 1.504, C9 1.397, C14 1.395
C9: C8 1.397, C10 1.388, H25 1.081
C10: C9 1.388, C11 1.390, H26 1.080
C11: C10 1.390, Cl12 1.731, C13 1.386
Cl12: C11 1.731
C13: C11 1.386, C14 1.392, H27 1.080
C14: C8 1.395, C13 1.392, H28 1.082

Aromatic bonds: C8:C9, C8:C14, C9:C10, C10:C11, C11:C13, C13:C14

SMILES: CP(C)C(O)(O)Cc1ccc(Cl)cc1